Calculated conformers (isolated molecules, atoms numbered as in the SMILES, hydrogens last, ±0.1 kcal/mol)

CP(C)[C@]1(N)CC[C@]2(C)CCCC[C@H]2O1:

conformer	shape	relative energy (kcal/mol)
1	C1-P2-C4-N5 -48°; P2-C4-N5-H22 -177°; P2 on C4 axial; N5 on C4 equatorial; C9 on C8 axial; C10 on C8 equatorial; C13 on C14 equatorial; C7 on C8 equatorial; C9 on C8 axial; O15 on C14 equatorial	0.00
2	C1-P2-C4-N5 43°; P2-C4-N5-H22 -83°; P2 on C4 axial; N5 on C4 equatorial; C9 on C8 axial; C10 on C8 equatorial; C13 on C14 equatorial; C7 on C8 equatorial; C9 on C8 axial; O15 on C14 equatorial	3.36
3	C1-P2-C4-N5 151°; P2-C4-N5-H22 173°; P2 on C4 axial; N5 on C4 equatorial; C9 on C8 axial; C10 on C8 equatorial; C13 on C14 equatorial; C7 on C8 equatorial; C9 on C8 axial; O15 on C14 equatorial	4.00
4	C1-P2-C4-N5 57°; P2-C4-N5-H22 -175°	5.15
5	C1-P2-C4-N5 161°; P2-C4-N5-H22 169°; P2 on C4 axial; N5 on C4 equatorial; C9 on C8 axial; C10 on C8 equatorial; C13 on C14 equatorial; C7 on C8 equatorial; C9 on C8 axial; O15 on C14 equatorial	5.42

CP(C)[C@]1(N)CC[C@@]2(C)CCCC[C@H]2O1:

conformer	shape	relative energy (kcal/mol)
1	C1-P2-C4-N5 59°; P2-C4-N5-H22 -175°	0.00
2	C1-P2-C4-N5 -67°; P2-C4-N5-H22 67°; P2 on C4 equatorial; N5 on C4 axial; C9 on C8 axial; C10 on C8 equatorial; C13 on C14 axial; C7 on C8 axial; C9 on C8 equatorial; O15 on C14 equatorial	0.52
3	C1-P2-C4-N5 -62°; P2-C4-N5-H22 -160°; P2 on C4 equatorial; N5 on C4 axial; C9 on C8 axial; C10 on C8 equatorial; C13 on C14 axial; C7 on C8 axial; C9 on C8 equatorial; O15 on C14 equatorial	1.72
4	C1-P2-C4-N5 -165°; P2-C4-N5-H22 72°	2.01
5	C1-P2-C4-N5 57°; P2-C4-N5-H22 67°	2.19

CP(C)C1(N)CCOCC1:

conformer	shape	relative energy (kcal/mol)
1	C1-P2-C4-N5 -51°; P2-C4-N5-H17 -60°; P2 on C4 equatorial; N5 on C4 axial	0.00
2	C1-P2-C4-N5 175°; P2-C4-N5-H17 -66°; P2 on C4 equatorial; N5 on C4 axial	0.36
3	C1-P2-C4-N5 -47°; P2-C4-N5-H17 75°; P2 on C4 equatorial; N5 on C4 axial	0.94
4	C1-P2-C4-N5 56°; P2-C4-N5-H17 -170°	4.74
5	C1-P2-C4-N5 -179°; P2-C4-N5-H17 179°	4.99

CP(C)[C@]1(N)CCc2cccnc2C1:

conformer	shape	relative energy (kcal/mol)
1	C1-P2-C4-N5 46°; P2-C4-N5-H21 62°	0.00
2	C1-P2-C4-N5 179°; P2-C4-N5-H21 -49°	0.24
3	C1-P2-C4-N5 52°; P2-C4-N5-H21 63°	0.46
4	C1-P2-C4-N5 57°; P2-C4-N5-H21 -169°	0.50
5	C1-P2-C4-N5 71°; P2-C4-N5-H21 54°	0.92

CP(C)[C@]1(N)O[C@H]2O[C@H](CSc3cncnn3)C[C@H](C#N)[C@@H]2O1:

conformer	shape	relative energy (kcal/mol)
1	C1-P2-C4-N5 -78°; P2-C4-N5-H30 -174°; O8-C9-C10-S11 59°; C9-C10-S11-C12 77°; C10-S11-C12-C13 180°; O6 on C7 equatorial; C10 on C9 axial; C20 on C19 axial; O23 on C22 equatorial	0.00
2	C1-P2-C4-N5 -75°; P2-C4-N5-H30 -70°; O8-C9-C10-S11 50°; C9-C10-S11-C12 75°; C10-S11-C12-C13 -177°; O6 on C7 equatorial; C10 on C9 axial; C20 on C19 axial; O23 on C22 equatorial	0.62
3	C1-P2-C4-N5 70°; P2-C4-N5-H30 59°; O8-C9-C10-S11 -64°; C9-C10-S11-C12 -99°; C10-S11-C12-C13 -176°	1.04
4	C1-P2-C4-N5 70°; P2-C4-N5-H30 59°; O8-C9-C10-S11 64°; C9-C10-S11-C12 80°; C10-S11-C12-C13 178°	1.53
5	C1-P2-C4-N5 69°; P2-C4-N5-H30 -175°; O8-C9-C10-S11 175°; C9-C10-S11-C12 -78°; C10-S11-C12-C13 -176°	1.83

CP(C)[C@]1(N)O[C@H]2O[C@@H](CSc3cncnn3)C[C@@H](C#N)[C@H]2O1:

conformer	shape	relative energy (kcal/mol)
1	C1-P2-C4-N5 -47°; P2-C4-N5-H30 -178°; O8-C9-C10-S11 60°; C9-C10-S11-C12 96°; C10-S11-C12-C13 179°; O6 on C7 equatorial; C10 on C9 equatorial; C20 on C19 equatorial; O23 on C22 axial	0.00
2	C1-P2-C4-N5 57°; P2-C4-N5-H30 -178°; O8-C9-C10-S11 -171°; C9-C10-S11-C12 -96°; C10-S11-C12-C13 179°; O6 on C7 equatorial; C10 on C9 equatorial; C20 on C19 equatorial; O23 on C22 axial	1.10
3	C1-P2-C4-N5 74°; P2-C4-N5-H30 -178°; O8-C9-C10-S11 -67°; C9-C10-S11-C12 -79°; C10-S11-C12-C13 -179°	1.87
4	C1-P2-C4-N5 -72°; P2-C4-N5-H30 -60°; O8-C9-C10-S11 -67°; C9-C10-S11-C12 -79°; C10-S11-C12-C13 -178°	2.19
5	C1-P2-C4-N5 72°; P2-C4-N5-H30 176°; O8-C9-C10-S11 61°; C9-C10-S11-C12 -79°; C10-S11-C12-C13 144°	3.96